# Electron affinities of radicals (calculated, isolated molecules, 298.15 K, from a machine-learned potential, ±0.02 eV)

| radical | anion | electron affinity (eV) |
| --- | --- | --- |
| [CH2]C(=O)N1CCOC(S(C)(=O)=O)C1 | [CH2-]C(=O)N1CCOC(S(C)(=O)=O)C1 | 2.098 |
| CC(=O)N1CCO[C](S(C)(=O)=O)C1 | CC(=O)N1CCO[C-](S(C)(=O)=O)C1 | 2.090 |
| [CH2]S(=O)(=O)C1CN(C(C)=O)CCO1 | [CH2-]S(=O)(=O)C1CN(C(C)=O)CCO1 | 2.623 |
| [CH2]C(=O)N1CCOC(S)C1 | [CH2-]C(=O)N1CCOC(S)C1 | 1.938 |
| CC(=O)N1CCOC([S])C1 | CC(=O)N1CCOC([S-])C1 | 2.704 |